# Tautomeric equilibria, computed (gas phase, 298.15 K, ±0.014 eV)

| tautomer A | tautomer B | ΔH (A to B) (eV) | ΔG (A to B) (eV) |
| --- | --- | --- | --- |
| NCCC=[N+]([O-])O | NCCC[N+](=O)[O-] | -0.543 | -0.517 |